Computed proton affinities (gas phase, 298.15 K, from a machine-learned potential, ±0.4 kcal/mol)

C[Si](C)(C)OC=CO:

ion formed: atom; proton affinity (kcal/mol)
C[Si](C)(C)[OH+]C=CO: O; 198.6
C[Si](C)(C)OC=C[OH2+]: O; 188.2

C#CCC=CP:

C#CCC=C[PH3+]: P; 207.3

C=C(C)C=CP:

C=C(C)C=C[PH3+]: P; 209.2